## Cube of single atoms of Br and K, K9Br9, computed

Start (Å):
K 2.75 0.04 0.04
K 5.73 -0.00 0.00
Br 6.03 2.45 -0.10
Br 5.96 5.32 -0.07
K 3.80 6.03 -0.16
Br 0.98 6.00 0.05
Br -0.03 4.21 -0.02
K 0.05 -0.06 4.47
Br 4.04 0.06 5.99
K 6.11 0.87 6.04
K 6.00 3.88 5.96
Br 5.42 5.92 6.01
Br 2.63 6.04 5.99
Br -0.03 5.68 5.85
K -0.00 2.87 6.01
K 5.89 0.01 3.01
K 5.88 6.06 2.94
Br -0.00 6.00 2.99

Relaxed: K9Br9
Energy released: 33.0 eV, ±2%

## Heart of single atoms of Be and O, Be10O10

Start (Å):
O -0.00 1.79 -0.14
Be 0.80 3.17 0.01
O 2.12 4.06 0.00
Be 3.90 4.01 0.08
O 5.11 2.81 -0.09
Be 5.71 1.32 -0.01
O 5.07 -0.36 0.01
Be 4.12 -1.64 -0.18
O 2.63 -2.73 0.04
Be 1.48 -3.88 -0.01
O 0.28 -5.23 -0.05
Be -1.52 -3.92 -0.12
O -2.76 -2.79 -0.01
Be -3.88 -1.66 0.05
O -4.90 -0.40 0.08
Be -5.49 1.31 0.01
O -5.05 3.01 -0.01
Be -3.83 3.95 -0.05
O -2.21 4.06 0.01
Be -0.80 3.30 -0.00

Relaxed: Be10O10
Energy released: 23.8 eV, ±2%

Relaxed positions (Å):
O (-0.10, 5.09, -0.01); Be (1.28, 4.77, -0.00); O (2.63, 4.31, 0.01); Be (3.55, 3.24, 0.01); O (4.36, 2.07, 0.01); Be (4.47, 0.66, -0.00); O (4.44, -0.76, -0.01); Be (3.70, -1.98, -0.02); O (2.85, -3.11, -0.03); Be (1.54, -3.66, -0.03); O (0.18, -4.07, -0.03); Be (-1.20, -3.75, -0.03); O (-2.54, -3.29, -0.03); Be (-3.47, -2.21, -0.03); O (-4.29, -1.05, -0.03); Be (-4.40, 0.36, -0.03); O (-4.37, 1.78, -0.03); Be (-3.62, 2.99, -0.03); O (-2.76, 4.12, -0.03); Be (-1.45, 4.67, -0.02)

## House of single atoms of C, C16

Start (Å):
C (-3.40, 0.00, 0.03); C (-1.76, -0.07, -0.06); C (-0.14, -0.09, 0.01); C (1.32, 0.19, -0.09); C (2.92, -0.03, -0.07); C (3.21, 1.23, 0.05); C (3.40, 2.75, 0.03); C (3.39, 4.30, -0.05); C (2.39, 5.36, -0.09); C (1.19, 6.42, 0.12); C (0.23, 7.57, 0.01); C (-0.99, 6.67, 0.00); C (-2.01, 5.72, 0.02); C (-3.15, 4.65, -0.02); C (-3.31, 3.13, -0.07); C (-3.40, 1.58, 0.12)

Relaxed: C16
Energy released: 534 kcal/mol, ±2%

## Snake of single atoms of C, C12

Start (Å):
C -0.01 -0.05 -0.11
C 0.79 1.14 0.04
C 2.10 1.95 0.00
C 2.98 0.99 -0.04
C 3.74 -0.14 0.03
C 4.74 -1.52 -0.19
C 5.94 -1.99 0.01
C 6.95 -0.90 -0.02
C 7.74 0.34 0.07
C 8.56 1.59 -0.05
C 9.95 1.93 -0.05
C 10.94 0.68 0.00

Relaxed: C12
Energy released: 309 kcal/mol, ±2%

Relaxed positions (Å):
C (-1.65, -0.40, -0.08); C (-0.36, -0.27, -0.07); C (0.93, -0.14, -0.06); C (2.19, -0.00, -0.05); C (3.46, 0.14, -0.04); C (4.73, 0.27, -0.03); C (6.01, 0.41, -0.02); C (7.27, 0.54, -0.01); C (8.55, 0.67, -0.00); C (9.81, 0.81, 0.01); C (11.10, 0.94, 0.02); C (12.38, 1.06, 0.03)